Computed reaction enthalpies from bond strengths (gas phase, 298.15 K, bond dissociation enthalpies in kJ/mol, ±2 kJ/mol)

Cc1cccc(NC(=O)Cc2ccccc2)c1 + chlorine (ClCl) -> hydrogen chloride (Cl) + O=C(Cc1ccccc1)Nc1cccc(CCl)c1: ΔH -113 kJ/mol
  broken: H-C in Cc1cccc(NC(=O)Cc2ccccc2)c1 376, Cl-Cl in chlorine (ClCl) 242
  formed: H-Cl in hydrogen chloride (Cl) 431, C-Cl in O=C(Cc1ccccc1)Nc1cccc(CCl)c1 300

CC(=O)ON=CCC#N + ammonia (N) -> N#CCN + C=NOC(C)=O: ΔH 51 kJ/mol
  broken: C-C in CC(=O)ON=CCC#N 366, N-H in ammonia (N) 449
  formed: C-N in N#CCN 326, C-H in C=NOC(C)=O 438

FC(F)(F)c1cocc1C1CC1 + hydrogen bromide (Br) -> FC(F)(F)c1cocc1Br + cyclopropane (C1CC1): ΔH 57 kJ/mol
  broken: C-C in FC(F)(F)c1cocc1C1CC1 507, Br-H in hydrogen bromide (Br) 365
  formed: C-Br in FC(F)(F)c1cocc1Br 360, C-H in cyclopropane (C1CC1) 455